## Tautomers (computed, gas phase, 298.15 K, from a machine-learned potential, ±2 kJ/mol)

tautomer A: tautomer B | ΔH (A to B) (kJ/mol) | ΔG (A to B) (kJ/mol)
C#Cc1cc(NC(C)=O)n[nH]1: C#Cc1cc(=NC(=C)O)[nH][nH]1 | 184 | 188
C#Cc1cc(NC(C)=O)n[nH]1: C#Cc1cc(N=C(C)O)n[nH]1 | 27 | 31
C#Cc1cc(NC(C)=O)n[nH]1: C#Cc1cc(NC(=C)O)[nH]n1 | 117 | 119
C#Cc1cc(NC(C)=O)n[nH]1: C#CC1=NNC(=NC(C)=O)C1 | 68 | 70
C#Cc1cc(S(C)(=O)=O)[nH]n1: C#Cc1cc(S(C)(=O)=O)n[nH]1 | 1 | 0
C=C(C)c1cc(B(O)O)[nH]n1: C=C(C)c1cc(B(O)O)n[nH]1 | 2 | 2
C=C(C)c1cc(B(O)O)[nH]n1: CC(C)=C1C=C(B(O)O)N=N1 | 77 | 75
C=C(C)c1cc(C2CC2)[nH]n1: CC(C)=C1C=C(C2CC2)N=N1 | 74 | 72
C=C(C)c1cc(C2CC2)[nH]n1: C=C(C)c1cc(C2CC2)n[nH]1 | 1 | 2
C=C(C)c1cc[nH]n1: C=C(C)c1ccn[nH]1 | 4 | 5
C=C(C)c1cc[nH]n1: CC(C)=C1C=CN=N1 | 79 | 77
C=C(C)c1ccn[nH]1: CC(C)=C1C=CN=N1 | 75 | 73
C=C(C)c1ccn[nH]1: C=C(C)c1cc[nH]n1 | -4 | -5